Computed enthalpies of homolysis (isolated molecules, 298.15 K, ±1.9 kJ/mol)

**C=CCSC=CCCO**

| bond | radicals formed | enthalpy of homolysis (kJ/mol) |
| --- | --- | --- |
| C-C | [CH]=C + [CH2]SC=CCCO | 398 |
| C-S | [CH2]C=C + OCCC=C[S] | 227 |
| C-S | C=CC[S] + [CH]=CCCO | 369 |
| C-C | [CH]=CSCC=C + [CH2]CO | 432 |
| C-C | [CH2]C=CSCC=C + [CH2]O | 297 |
| C-O | [CH2]CC=CSCC=C + [OH] | 404 |
| C-H | [CH]=CCSC=CCCO + [H] | 470 |
| C-H | C=[C]CSC=CCCO + [H] | 463 |
| C-H | C=C[CH]SC=CCCO + [H] | 349 |
| C-H | C=CCS[C]=CCCO + [H] | 442 |
| C-H | C=CCSC=[C]CCO + [H] | 456 |
| C-H | C=CCSC=C[CH]CO + [H] | 357 |
| C-H | C=CCSC=CC[CH]O + [H] | 400 |
| O-H | C=CCSC=CCC[O] + [H] | 447 |

**C=CCSC=CCCl**

| bond | radicals formed | enthalpy of homolysis (kJ/mol) |
| --- | --- | --- |
| C-C | [CH]=C + [CH2]SC=CCCl | 396 |
| C-S | [CH2]C=C + [S]C=CCCl | 227 |
| C-S | C=CC[S] + [CH]=CCCl | 367 |
| C-C | [CH]=CSCC=C + [CH2]Cl | 417 |
| C-Cl | [CH2]C=CSCC=C + [Cl] | 279 |
| C-H | [CH]=CCSC=CCCl + [H] | 467 |
| C-H | C=[C]CSC=CCCl + [H] | 459 |
| C-H | C=C[CH]SC=CCCl + [H] | 347 |
| C-H | C=CCS[C]=CCCl + [H] | 433 |
| C-H | C=CCSC=[C]CCl + [H] | 458 |
| C-H | C=CCSC=C[CH]Cl + [H] | 340 |

**C=CCSC=CCF**

| bond | radicals formed | enthalpy of homolysis (kJ/mol) |
| --- | --- | --- |
| C-C | [CH]=C + [CH2]SC=CCF | 396 |
| C-S | [CH2]C=C + FCC=C[S] | 226 |
| C-S | C=CC[S] + [CH]=CCF | 366 |
| C-C | [CH]=CSCC=C + [CH2]F | 429 |
| C-F | [CH2]C=CSCC=C + [F] | 395 |
| C-H | [CH]=CCSC=CCF + [H] | 469 |
| C-H | C=[C]CSC=CCF + [H] | 450 |
| C-H | C=C[CH]SC=CCF + [H] | 347 |
| C-H | C=CCS[C]=CCF + [H] | 434 |
| C-H | C=CCSC=[C]CF + [H] | 460 |
| C-H | C=CCSC=C[CH]F + [H] | 343 |

**C=CCSC=CCO**

| bond | radicals formed | enthalpy of homolysis (kJ/mol) |
| --- | --- | --- |
| C-C | [CH]=C + [CH2]SC=CCO | 394 |
| C-S | [CH2]C=C + OCC=C[S] | 224 |
| C-S | C=CC[S] + [CH]=CCO | 364 |
| C-C | [CH]=CSCC=C + [CH2]O | 409 |
| C-O | [CH2]C=CSCC=C + [OH] | 319 |
| C-H | [CH]=CCSC=CCO + [H] | 466 |
| C-H | C=[C]CSC=CCO + [H] | 451 |
| C-H | C=C[CH]SC=CCO + [H] | 346 |
| C-H | C=CCS[C]=CCO + [H] | 428 |
| C-H | C=CCSC=[C]CO + [H] | 454 |
| C-H | C=CCSC=C[CH]O + [H] | 330 |
| O-H | C=CCSC=CC[O] + [H] | 441 |

**C=CCSC=CCOC**

| bond | radicals formed | enthalpy of homolysis (kJ/mol) |
| --- | --- | --- |
| C-C | [CH]=C + [CH2]SC=CCOC | 394 |
| C-S | [CH2]C=C + COCC=C[S] | 222 |
| C-S | C=CC[S] + [CH]=CCOC | 365 |
| C-C | [CH]=CSCC=C + [CH2]OC | 408 |
| C-O | [CH2]C=CSCC=C + C[O] | 282 |
| C-O | C=CCSC=CC[O] + [CH3] | 350 |
| C-H | [CH]=CCSC=CCOC + [H] | 466 |
| C-H | C=[C]CSC=CCOC + [H] | 449 |
| C-H | C=C[CH]SC=CCOC + [H] | 346 |
| C-H | C=CCS[C]=CCOC + [H] | 434 |
| C-H | C=CCSC=[C]COC + [H] | 456 |
| C-H | C=CCSC=C[CH]OC + [H] | 331 |
| C-H | [CH2]OCC=CSCC=C + [H] | 403 |

**C=CCSC=CCc1ccccc1**

| bond | radicals formed | enthalpy of homolysis (kJ/mol) |
| --- | --- | --- |
| C-C | [CH]=C + [CH2]SC=CCc1ccccc1 | 394 |
| C-S | [CH2]C=C + [S]C=CCc1ccccc1 | 222 |
| C-S | C=CC[S] + [CH]=CCc1ccccc1 | 367 |
| C-C | [CH]=CSCC=C + [CH2]c1ccccc1 | 375 |
| C-C | [CH2]C=CSCC=C + [c]1ccccc1 | 358 |
| C-H | [CH]=CCSC=CCc1ccccc1 + [H] | 467 |
| C-H | C=[C]CSC=CCc1ccccc1 + [H] | 450 |
| C-H | C=C[CH]SC=CCc1ccccc1 + [H] | 347 |
| C-H | C=CCS[C]=CCc1ccccc1 + [H] | 432 |
| C-H | C=CCSC=[C]Cc1ccccc1 + [H] | 455 |
| C-H | C=CCSC=C[CH]c1ccccc1 + [H] | 333 |
| C-H | C=CCSC=CCc1[c]cccc1 + [H] | 472 |
| C-H | C=CCSC=CCc1c[c]ccc1 + [H] | 471 |
| C-H | C=CCSC=CCc1cc[c]cc1 + [H] | 472 |

**C=CCSC=CCl**

| bond | radicals formed | enthalpy of homolysis (kJ/mol) |
| --- | --- | --- |
| C-C | [CH]=C + [CH2]SC=CCl | 395 |
| C-S | [CH2]C=C + [S]C=CCl | 222 |
| C-S | C=CC[S] + [CH]=CCl | 369 |
| C-Cl | [CH]=CSCC=C + [Cl] | 400 |
| C-H | [CH]=CCSC=CCl + [H] | 466 |
| C-H | C=[C]CSC=CCl + [H] | 451 |
| C-H | C=C[CH]SC=CCl + [H] | 346 |
| C-H | C=CCS[C]=CCl + [H] | 437 |
| C-H | C=CCSC=[C]Cl + [H] | 458 |

**C=CCSC=CF**

| bond | radicals formed | enthalpy of homolysis (kJ/mol) |
| --- | --- | --- |
| C-C | [CH]=C + [CH2]SC=CF | 395 |
| C-S | [CH2]C=C + FC=C[S] | 216 |
| C-S | C=CC[S] + [CH]=CF | 373 |
| C-F | [CH]=CSCC=C + [F] | 514 |
| C-H | [CH]=CCSC=CF + [H] | 466 |
| C-H | C=[C]CSC=CF + [H] | 452 |
| C-H | C=C[CH]SC=CF + [H] | 348 |
| C-H | C=CCS[C]=CF + [H] | 438 |
| C-H | C=CCSC=[C]F + [H] | 472 |